**Computed bond strengths (isolated molecules, 298.15 K, machine-learned potential, ±0.4 kcal/mol)**

Cc1ncno1:

| bond | radicals formed | bond dissociation enthalpy (kcal/mol) |
| --- | --- | --- |
| C-H | Cc1n[c]no1 + hydrogen atom, [H] | 118.7 |
| C-C | methyl radical, [CH3] + [c]1ncno1 | 115.0 |
| C-H | [CH2]c1ncno1 + hydrogen atom, [H] | 93.6 |

CC#CCPS:

| bond | radicals formed | bond dissociation enthalpy (kcal/mol) |
| --- | --- | --- |
| C-C | methyl radical, [CH3] + [C]#CCPS | 124.7 |
| C-C | [C]#CC + [CH2]PS | 120.5 |
| C-H | [CH2]C#CCPS + hydrogen atom, [H] | 90.5 |
| C-H | CC#C[CH]PS + hydrogen atom, [H] | 87.4 |
| P-H | CC#CC[P]S + hydrogen atom, [H] | 77.1 |
| S-H | CC#CCP[S] + hydrogen atom, [H] | 76.9 |
| P-S | CC#CC[PH] + sulfanyl radical, [SH] | 70.5 |
| C-P | [CH2]C#CC + [PH]S | 56.5 |

CC=NCOC:

| bond | radicals formed | bond dissociation enthalpy (kcal/mol) |
| --- | --- | --- |
| C-H | C[C]=NCOC + hydrogen atom, [H] | 97.2 |
| C-H | [CH2]OCN=CC + hydrogen atom, [H] | 95.9 |
| C-C | methyl radical, [CH3] + [CH]=NCOC | 91.6 |
| C-H | [CH2]C=NCOC + hydrogen atom, [H] | 91.1 |
| C-O | CC=NC[O] + methyl radical, [CH3] | 82.3 |
| C-H | CC=N[CH]OC + hydrogen atom, [H] | 81.3 |
| C-O | [CH2]N=CC + methoxy radical, C[O] | 76.3 |
| C-N | CC=[N] + [CH2]OC | 74.0 |

NC(=O)c1nnsn1:

| bond | radicals formed | bond dissociation enthalpy (kcal/mol) |
| --- | --- | --- |
| N-H | [NH]C(=O)c1nnsn1 + hydrogen atom, [H] | 116.4 |
| C-N | amino radical, [NH2] + O=[C]c1nnsn1 | 104.0 |
| C-C | N[C]=O + [c]1nnsn1 | 102.8 |